Conformers, computed (gas phase, atoms numbered as in the SMILES, hydrogens last, ±0.1 kcal/mol)

NC(=O)[C@@H]1NC(=O)[C@H]1Br:

conformer: shape | energy above the lowest (kcal/mol)
1: H10-N1-C2-O3 179°; N1-C2-C4-N5 15° | 0.00
2: H10-N1-C2-O3 178°; N1-C2-C4-N5 177° | 0.02

14
NC(=O)[C@@H]1NC(=O)[C@H]1Br conformer 1, 0.00 kcal/mol
N 1.58 -0.72 1.11
C 0.52 -1.32 0.54
O 0.12 -2.43 0.84
C -0.22 -0.49 -0.49
N 0.47 0.71 -0.99
C -0.53 1.59 -0.63
O -0.70 2.76 -0.83
C -1.29 0.47 0.11
Br -3.09 0.23 -0.50
H 1.88 0.20 0.82
H 2.08 -1.21 1.83
H -0.63 -1.14 -1.25
H 1.11 0.79 -1.76
H -1.30 0.55 1.19

14
NC(=O)[C@@H]1NC(=O)[C@H]1Br conformer 2, 0.02 kcal/mol
N -2.06 0.92 0.01
C -1.20 0.11 -0.66
O -1.54 -0.75 -1.44
C 0.26 0.38 -0.34
N 1.19 -0.52 -1.00
C 1.67 -1.10 0.14
O 2.46 -1.97 0.36
C 0.76 -0.21 1.01
Br 1.61 1.00 2.23
H -1.75 1.60 0.67
H -3.05 0.78 -0.13
H 0.50 1.43 -0.47
H 1.13 -0.90 -1.93
H 0.01 -0.77 1.56

NC(=O)[C@@H]1NC(=O)[C@@H]1N:

1: H10-N1-C2-O3 8°; N1-C2-C4-N5 155°; C6-C8-N9-H15 92°; hydrogen bond N1-H···N9 2.19 Å | 0.00
2: H10-N1-C2-O3 -162°; N1-C2-C4-N5 -1°; C6-C8-N9-H15 -175° | 0.83
3: H10-N1-C2-O3 165°; N1-C2-C4-N5 -156°; C6-C8-N9-H15 -33° | 0.86
4: H10-N1-C2-O3 173°; N1-C2-C4-N5 13°; C6-C8-N9-H15 -178° | 0.99

16
NC(=O)[C@@H]1NC(=O)[C@@H]1N conformer 1, 0.00 kcal/mol
N -1.02 -1.56 1.15
C -0.39 -1.51 -0.05
O 0.16 -2.46 -0.57
C -0.52 -0.19 -0.79
N 0.58 0.03 -1.72
C 1.14 1.07 -1.01
O 2.19 1.65 -1.07
C -0.09 1.13 -0.07
N 0.10 1.11 1.36
H -0.91 -2.40 1.68
H -1.13 -0.68 1.65
H -1.50 -0.16 -1.25
H 1.03 -0.66 -2.30
H -0.76 1.94 -0.33
H 0.16 2.05 1.71
H 0.97 0.65 1.60

16
NC(=O)[C@@H]1NC(=O)[C@@H]1N conformer 2, 0.83 kcal/mol
N -2.18 -0.32 -0.04
C -1.19 -0.47 0.87
O -1.18 -1.32 1.74
C -0.04 0.51 0.78
N -0.09 1.52 -0.28
C 1.07 1.11 -0.89
O 1.70 1.53 -1.82
C 1.22 -0.07 0.08
N 1.02 -1.35 -0.55
H -1.98 0.20 -0.87
H -2.85 -1.07 -0.10
H 0.15 0.91 1.77
H -0.54 2.42 -0.31
H 2.12 0.02 0.70
H 1.04 -2.09 0.14
H 1.75 -1.53 -1.22

16
NC(=O)[C@@H]1NC(=O)[C@@H]1N conformer 3, 0.86 kcal/mol
N -0.94 0.45 2.18
C 0.01 0.60 1.23
O 0.56 1.66 1.00
C 0.34 -0.66 0.45
N 1.67 -0.66 -0.14
C 1.24 -0.36 -1.41
O 1.80 -0.02 -2.41
C -0.24 -0.59 -1.00
N -1.22 0.42 -1.26
H -1.52 -0.37 2.19
H -1.33 1.29 2.57
H 0.11 -1.56 1.02
H 2.53 -0.34 0.29
H -0.60 -1.56 -1.33
H -0.82 1.35 -1.18
H -1.59 0.33 -2.19

16
NC(=O)[C@@H]1NC(=O)[C@@H]1N conformer 4, 0.99 kcal/mol
N -0.31 1.50 -1.34
C 0.72 1.21 -0.52
O 1.43 2.05 0.00
C 0.90 -0.25 -0.18
N 0.13 -1.21 -0.98
C -0.65 -1.67 0.07
O -1.50 -2.51 0.12
C 0.02 -0.70 1.06
N -0.82 0.20 1.78
H -0.80 0.77 -1.82
H -0.45 2.46 -1.61
H 1.96 -0.46 -0.08
H 0.40 -1.70 -1.82
H 0.64 -1.27 1.76
H -0.28 0.81 2.38
H -1.38 0.77 1.16

NC(=O)[C@@H]1NC(=O)[C@H]1N:

1: H10-N1-C2-O3 7°; N1-C2-C4-N5 173°; C6-C8-N9-H15 -81° | 0.00
2: H10-N1-C2-O3 -175°; N1-C2-C4-N5 8°; C6-C8-N9-H15 -174° | 0.04
3: H10-N1-C2-O3 0°; N1-C2-C4-N5 16°; C6-C8-N9-H15 -4° | 0.79

16
NC(=O)[C@@H]1NC(=O)[C@H]1N conformer 1, 0.00 kcal/mol
N 2.22 0.78 0.54
C 1.30 1.01 -0.43
O 1.27 2.02 -1.11
C 0.31 -0.11 -0.61
N -0.78 0.16 -1.52
C -1.79 -0.01 -0.61
O -2.99 0.03 -0.68
C -0.76 -0.27 0.52
N -0.72 -1.50 1.27
H 2.86 1.52 0.78
H 2.11 0.01 1.18
H 0.83 -1.05 -0.81
H -0.77 0.63 -2.41
H -0.74 0.57 1.20
H -1.42 -1.48 2.00
H -0.93 -2.29 0.68

16
NC(=O)[C@@H]1NC(=O)[C@H]1N conformer 2, 0.04 kcal/mol
N 1.50 -1.90 0.09
C 0.70 -1.32 -0.83
O 0.23 -1.91 -1.79
C 0.36 0.13 -0.59
N 1.08 0.81 0.50
C -0.08 1.21 1.14
O -0.29 1.97 2.05
C -0.96 0.37 0.20
N -1.94 1.19 -0.48
H 1.80 -1.38 0.90
H 1.69 -2.88 0.02
H 0.36 0.66 -1.54
H 1.95 1.31 0.47
H -1.34 -0.54 0.66
H -2.57 0.62 -1.02
H -2.49 1.69 0.21

16
NC(=O)[C@@H]1NC(=O)[C@H]1N conformer 3, 0.79 kcal/mol
N 0.91 2.22 -0.12
C 0.19 1.44 -0.97
O 0.18 1.58 -2.18
C -0.58 0.32 -0.32
N -0.77 0.40 1.14
C -0.28 -0.87 1.37
O -0.35 -1.61 2.32
C 0.23 -1.00 -0.07
N -0.14 -2.18 -0.79
H 1.47 2.95 -0.51
H 0.85 2.08 0.87
H -1.49 0.11 -0.89
H -1.51 0.86 1.64
H 1.30 -0.80 -0.14
H -0.67 -2.82 -0.21
H 0.65 -2.68 -1.15

NC(=O)[C@@H]1NC(=O)[C@@H]1Oc1ccccc1:

1: H16-N1-C2-O3 10°; N1-C2-C4-N5 155°; C6-C8-O9-C10 89°; C8-O9-C10-C11 155° | 0.00
2: H16-N1-C2-O3 -12°; N1-C2-C4-N5 13°; C6-C8-O9-C10 90°; C8-O9-C10-C11 -26° | 0.03
3: H16-N1-C2-O3 -10°; N1-C2-C4-N5 14°; C6-C8-O9-C10 165°; C8-O9-C10-C11 -155° | 0.21

NC(=O)[C@@H]1NC(=O)[C@H]1Oc1ccccc1:

1: H16-N1-C2-O3 -178°; N1-C2-C4-N5 12°; C6-C8-O9-C10 -173°; C8-O9-C10-C11 -22° | 0.00
2: H16-N1-C2-O3 174°; N1-C2-C4-N5 175°; C6-C8-O9-C10 -87°; C8-O9-C10-C11 24° | 0.46
3: H16-N1-C2-O3 -178°; N1-C2-C4-N5 14°; C6-C8-O9-C10 55°; C8-O9-C10-C11 103° | 1.59

NC(=O)[C@@H]1NC(=O)[C@H]1[N+](=O)[O-]:

1: H12-N1-C2-O3 -177°; N1-C2-C4-N5 7°; C6-C8-N9-O10 -116° | 0.00
2: H12-N1-C2-O3 -173°; N1-C2-C4-N5 -175°; C6-C8-N9-O10 81° | 0.35
3: H12-N1-C2-O3 -2°; N1-C2-C4-N5 179°; C6-C8-N9-O10 -60° | 0.56

16
NC(=O)[C@@H]1NC(=O)[C@H]1[N+](=O)[O-] conformer 1, 0.00 kcal/mol
N -0.40 -2.40 -0.24
C 0.45 -1.60 0.43
O 1.54 -1.95 0.84
C -0.00 -0.17 0.64
N -1.38 0.16 0.23
C -1.02 1.15 -0.65
O -1.63 1.95 -1.28
C 0.48 0.80 -0.46
N 1.25 1.97 0.02
O 2.11 2.41 -0.72
O 0.93 2.43 1.11
H -1.27 -2.05 -0.59
H -0.13 -3.35 -0.43
H 0.27 0.17 1.63
H -2.23 0.10 0.78
H 1.01 0.38 -1.31

16
NC(=O)[C@@H]1NC(=O)[C@H]1[N+](=O)[O-] conformer 2, 0.35 kcal/mol
N -0.99 1.70 -1.48
C -0.50 1.57 -0.22
O -0.06 2.50 0.43
C -0.52 0.15 0.32
N -0.10 0.03 1.71
C 1.04 -0.69 1.46
O 1.92 -1.13 2.13
C 0.72 -0.68 -0.07
N 0.48 -2.02 -0.65
O -0.63 -2.52 -0.52
O 1.43 -2.55 -1.20
H -1.45 0.94 -1.94
H -1.03 2.61 -1.89
H -1.46 -0.36 0.10
H -0.31 0.63 2.49
H 1.47 -0.19 -0.68

16
NC(=O)[C@@H]1NC(=O)[C@H]1[N+](=O)[O-] conformer 3, 0.56 kcal/mol
N 1.34 -0.10 -1.99
C 0.04 -0.28 -1.65
O -0.89 -0.18 -2.41
C -0.15 -0.61 -0.18
N -1.54 -0.80 0.23
C -1.58 0.25 1.12
O -2.42 0.71 1.82
C -0.10 0.60 0.77
N 0.90 0.55 1.87
O 0.69 1.29 2.81
O 1.85 -0.20 1.74
H 1.56 0.11 -2.95
H 2.08 -0.25 -1.34
H 0.51 -1.42 0.13
H -2.29 -1.23 -0.28
H 0.00 1.57 0.30